Electron affinities of radicals (calculated, isolated molecules, 298.15 K, from a machine-learned potential, ±0.02 eV)

radical                           anion                              electron affinity (eV)
[O]C(=O)CC1CC1[SiH3]              O=C([O-])CC1CC1[SiH3]              3.534
O=C(O)[CH]C1CC1[SiH3]             O=C(O)[CH-]C1CC1[SiH3]             1.782
[O]C(=O)CC1CC1c1ccc(Cl)cc1        O=C([O-])CC1CC1c1ccc(Cl)cc1        3.693
O=C(O)[CH]C1CC1c1ccc(Cl)cc1       O=C(O)[CH-]C1CC1c1ccc(Cl)cc1       1.941
O=C[C]1CC1                        O=C[C-]1CC1                        1.721
O=C[C]1CC1CCl                     O=C[C-]1CC1CCl                     2.187
O=C[C]1CC1c1ccc([N+](=O)[O-])cc1  O=C[C-]1CC1c1ccc([N+](=O)[O-])cc1  2.564
[O]B(O)C1CC1                      [O-]B(O)C1CC1                      3.016
[O]B(O)C1CC1CCl                   [O-]B(O)C1CC1CCl                   3.307
[O]B(O)C1CC1Oc1ccccc1             [O-]B(O)C1CC1Oc1ccccc1             3.384
[O]CC1CC1                         [O-]CC1CC1                         1.865
[O]CC1CC1S                        [O-]CC1CC1S                        2.152
OCC1CC1[S]                        OCC1CC1[S-]                        2.353